## Computed geometry (isolated molecules, Å, at the energy minimum)

### CC(=O)Oc1cccnc1S, C7H7NO2S

18
C7H7NO2S
O -0.35 -0.96 -0.57
C 0.31 0.20 -0.19
H 1.80 -0.73 1.02
C 1.43 0.19 0.61
H -2.00 -3.54 0.59
H 1.95 3.53 0.49
H -0.94 -3.46 -0.85
O -0.74 -1.53 1.58
C -1.61 -2.90 -0.20
H -2.43 -2.52 -0.81
C -0.17 1.40 -0.71
S -1.61 1.36 -1.72
N 0.42 2.57 -0.47
C -0.88 -1.75 0.42
C 2.04 1.41 0.87
H -1.63 2.69 -1.86
H 2.92 1.47 1.50
C 1.50 2.56 0.31

Rotational constants (GHz): 1.435, 0.817, 0.556

### CC(=O)Oc1ncccc1Cc1ccccc1, C14H13NO2

30
C14H13NO2
C -1.74 2.91 1.96
C 0.31 1.28 1.35
H -2.13 3.01 -0.16
H -0.57 -3.86 -2.27
C -0.48 -2.80 -2.05
C -0.13 1.40 -1.14
H 2.70 -1.53 -0.03
H 1.55 -0.15 -2.60
C 1.29 -0.84 1.39
H -2.28 -2.74 -0.87
H -1.04 2.59 3.97
H -0.79 1.97 -1.80
C 0.71 -0.71 -2.23
H 2.48 -2.59 1.38
H 3.40 -1.07 1.52
C 2.55 -1.56 1.05
C -0.45 1.76 0.28
H -2.07 -0.35 -0.33
C -0.25 -0.08 -1.45
C -1.33 -0.82 -0.96
C -0.90 2.37 2.92
C -1.44 -2.18 -1.26
H -2.55 3.56 2.25
O 1.40 0.48 1.05
O 0.30 -1.31 1.86
H 0.89 1.71 -1.37
H 1.35 -2.55 -3.14
N 0.13 1.57 2.62
C 0.59 -2.07 -2.53
C -1.50 2.60 0.62

Rotational constants (GHz): 0.818, 0.395, 0.326

### CC(=O)Oc1ncccc1N(C)C, C9H12N2O2

25
C9H12N2O2
C -1.12 -1.76 0.47
C -0.63 0.55 -0.00
C 3.15 -1.69 0.21
H 3.66 -1.53 1.16
C -1.88 -0.78 -1.58
H -1.87 -1.77 -2.03
O 1.42 -0.26 0.93
H -1.65 -0.05 -2.35
C 0.07 2.98 1.09
C -1.10 2.88 0.35
C -1.46 1.65 -0.19
H -2.37 1.56 -0.76
H 3.86 -1.83 -0.59
H -2.90 -0.59 -1.20
C 0.55 0.79 0.73
H -0.34 -1.73 1.23
O 2.33 0.16 -1.09
H -1.73 3.75 0.21
N 0.89 1.93 1.27
H 2.52 -2.57 0.32
N -0.88 -0.73 -0.54
H -2.09 -1.64 0.95
C 2.29 -0.50 -0.10
H -1.09 -2.74 -0.02
H 0.38 3.91 1.53

Rotational constants (GHz): 1.045, 0.776, 0.533

### CC(=O)Oc1ncccc1S(C)(=O)=O, C8H9NO4S

23
C8H9NO4S
O 1.85 0.42 0.96
N 0.84 -1.03 -2.06
O -1.02 -0.56 1.91
C -0.89 0.33 -3.01
H 1.23 -1.80 2.83
H 2.44 -2.59 1.82
C 2.10 -1.63 2.20
O -2.90 0.54 0.72
O 0.95 -1.48 0.15
C 1.66 -0.76 1.07
H -2.30 1.17 -1.61
H -1.17 2.68 0.59
H 0.24 1.91 1.40
C -1.40 0.58 -1.75
C -0.78 0.02 -0.64
S -1.50 0.38 0.94
C -0.84 1.97 1.35
H -1.35 0.74 -3.90
C 0.34 -0.79 -0.86
C 0.23 -0.48 -3.11
H -1.27 2.22 2.31
H 0.67 -0.70 -4.08
H 2.87 -1.13 2.76

Rotational constants (GHz): 0.793, 0.706, 0.441